**Calculated bonds broken and formed (gas phase, 298.15 K, bond dissociation enthalpies in kJ/mol, ±1.9 kJ/mol)**

[C-]#[N+]COC(C)=O + ammonia, N -> CC(=O)ON + methyl isocyanide, [C-]#[N+]C: ΔH 145.9 kJ/mol
  broken: O-C in [C-]#[N+]COC(C)=O 336.5, N-H in ammonia, N 448.6
  formed: O-N in CC(=O)ON 238.4, C-H in methyl isocyanide, [C-]#[N+]C 400.8

C#CC[SiH2]C + hydrogen peroxide, OO -> C#CC[SiH2]CO + water, O: ΔH -226.3 kJ/mol
  broken: C-H in C#CC[SiH2]C 424.7, O-O in hydrogen peroxide, OO 209.5
  formed: C-O in C#CC[SiH2]CO 364.1, H-O in water, O 496.4

C#CC[SiH2]OC + water, O -> hydroxymethylacetylene, C#CCO + CO[SiH3]: ΔH 106.4 kJ/mol
  broken: C-Si in C#CC[SiH2]OC 335.0, O-H in water, O 496.4
  formed: C-O in hydroxymethylacetylene, C#CCO 337.1, Si-H in CO[SiH3] 387.9

C=CCC[SiH2]CO + methane, C -> CC[SiH2]CO + propene, C=CC: ΔH 9.6 kJ/mol
  broken: C-C in C=CCC[SiH2]CO 299.5, C-H in methane, C 438.0
  formed: C-C in CC[SiH2]CO 362.3, C-H in propene, C=CC 365.6